## Geometry and vibrations of N#C[C@@H]1CC[C@@H]1[C@@H]1CO1, C7H9NO (computed, gas phase, Å, at the energy minimum)

18
C7H9NO
H 0.9562 -1.6164 1.0309
H -1.8223 0.2465 -0.7694
H -0.8053 0.7980 -2.1186
C -0.2118 1.7103 -0.2088
H -0.6129 1.7066 0.8006
H -0.2213 2.7179 -0.6140
H -1.1585 -2.9340 1.1825
C -1.1574 -2.0060 0.6267
C 1.1398 0.9573 -0.2673
H -1.9080 -1.9136 -0.1489
C -0.8273 0.5762 -1.0537
H 0.8163 -0.9252 -1.4398
O -0.9633 -0.8300 1.4178
N 2.6288 0.8639 1.8761
H 1.7394 1.2958 -1.1103
C 0.3540 -0.3364 -0.6481
C 0.0769 -1.2341 0.5223
C 1.9769 0.9232 0.9219

Frequencies (harmonic, cm-1): 72, 125, 131, 207, 252, 277, 404, 499, 528, 572, 696, 758, 760, 859, 902, 932, 960, 964, 988, 1053, 1074, 1094, 1116, 1130, 1166, 1178, 1220, 1241, 1254, 1278, 1280, 1297, 1349, 1376, 1444, 1482, 1502, 1536, 2287, 3076, 3085, 3093, 3095, 3113, 3133, 3143, 3161, 3208
Zero-point energy: 391 kJ/mol
Entropy at 298.15 K (vibrations below 60 cm^-1 counted as 60): 374.3 J/(mol K)
Rotational constants (GHz): 2.456, 1.496, 1.116